Reaction energies, calculated (gas phase, 298.15 K, ±0.017 to 0.04 eV)

reaction	reaction enthalpy (eV)
COC(O)(COc1ccccc1)P(C)C + C ⇌ COC(C)(O)P(C)C + COc1ccccc1	0.190
COC(O)(COc1ccccc1)P(C)C + O[N+](=O)[O-] ⇌ COC(O)(COc1ccccc1[N+](=O)[O-])P(C)C + O	-1.181
CC(=O)CCCCCC#N + CO ⇌ COC(C)(O)CCCCCC#N	-0.316
CC(=O)CCCCCC#N + NO ⇌ CC(CCCCCC#N)=NO + O	-0.498
CSc1cnccc1C(=O)O + ClCl ⇌ CSc1c(C(=O)O)ccnc1Cl + Cl	-1.233
CSc1cnccc1C(=O)O + CO ⇌ COC(=O)c1ccncc1SC + O	-0.224
N#CC[SiH3] + C ⇌ CC#N + C[SiH3]	0.011
N#CC[SiH3] + ClCl ⇌ N#CC([SiH3])Cl + Cl	-0.894
CC(C)CC(=C=O)C(=O)O + CO ⇌ COC(=O)C(=C=O)CC(C)C + O	-0.210
CC(C)CC(=C=O)C(=O)O + CN ⇌ CNC(=O)C(=C=O)CC(C)C + O	-0.190
COC1(NO)CCCNc2nccnc21 + ClCl ⇌ COC1(NO)CCCNc2ncc(Cl)nc21 + Cl	-1.288
COC1(NO)CCCNc2nccnc21 + O[N+](=O)[O-] ⇌ COC1(NO)CCCNc2ncc([N+](=O)[O-])nc21 + O	-1.206
c1csc(-n2cccc2)c1 + O[N+](=O)[O-] ⇌ O=[N+]([O-])c1csc(-n2cccc2)c1 + O	-1.240
COC(=O)N1CCCO1 + ClCl ⇌ COC(=O)N1CCC(Cl)O1 + Cl	-1.440
COC(=O)N1CCCO1 + O ⇌ CO + O=C(O)N1CCCO1	0.151
CC(C)C1CCCC(CN)O1 + ClCl ⇌ CC(C)C1CCCC(C(N)Cl)O1 + Cl	-1.485
CC(C)C1CCCC(CN)O1 + C ⇌ CC1CCCC(C(C)C)O1 + CN	0.224
C[Si](C)(C)C=CC(=O)CS(C)(=O)=O + ClCl ⇌ C[Si](C)(C)C=CC(=O)C(Cl)S(C)(=O)=O + Cl	-0.971
C[Si](C)(C)C=CC(=O)CS(C)(=O)=O + C ⇌ CCS(C)(=O)=O + C[Si](C)(C)C=CC=O	0.321
COc1cc(OC)cc(C(C)(C)C)c1 + ClCl ⇌ COc1cc(OC)cc(C(C)(C)CCl)c1 + Cl	-1.236
COc1cc(OC)cc(C(C)(C)C)c1 + O[N+](=O)[O-] ⇌ COc1cc(OC)c([N+](=O)[O-])c(C(C)(C)C)c1 + O	-0.952
CC(C)(C)C1C(=O)NC(=O)C1c1ccccc1 + C ⇌ CC(C)C + CC1C(=O)NC(=O)C1c1ccccc1	0.181
CC(C)(C)C1C(=O)NC(=O)C1c1ccccc1 + C ⇌ CC + CC(C)C1C(=O)NC(=O)C1c1ccccc1	0.181